**Conformers of O=C(CCF)/N=C/Oc1ccccc1, calculated (gas phase, atoms numbered as in the SMILES, hydrogens last, ±0.4 kJ/mol)**

conformer: shape | ΔE (kJ/mol)
1: O1-C2-C3-C4 3°; C2-C3-C4-F5 -180°; O1-C2-N6-C7 -37°; N6-C7-O8-C9 -4°; C7-O8-C9-C10 -75° | 0.0
2: O1-C2-C3-C4 -26°; C2-C3-C4-F5 -70°; O1-C2-N6-C7 41°; N6-C7-O8-C9 3°; C7-O8-C9-C10 -91° | 0.4
3: O1-C2-C3-C4 -1°; C2-C3-C4-F5 -180°; O1-C2-N6-C7 -1°; N6-C7-O8-C9 0°; C7-O8-C9-C10 93° | 2.5
4: O1-C2-C3-C4 -106°; C2-C3-C4-F5 -178°; O1-C2-N6-C7 -36°; N6-C7-O8-C9 -4°; C7-O8-C9-C10 -78° | 3.7
5: O1-C2-C3-C4 -106°; C2-C3-C4-F5 -178°; O1-C2-N6-C7 -37°; N6-C7-O8-C9 -3°; C7-O8-C9-C10 -86° | 3.9